**Reaction enthalpies from bond strengths (calculated, gas phase, 298.15 K, bond dissociation enthalpies in kJ/mol, from a machine-learned potential, ±2 kJ/mol)**

CS(=O)(=O)C=CC=CN + hydrogen peroxide, OO → CS(=O)(=O)C=CC=C(N)O + water, O: ΔH -298.2 kJ/mol
  broken: C-H in CS(=O)(=O)C=CC=CN 455.2, O-O in hydrogen peroxide, OO 209.5
  formed: C-O in CS(=O)(=O)C=CC=C(N)O 466.5, H-O in water, O 496.4